**Electron affinities of radicals (calculated, gas phase, 298.15 K, ±0.02 eV)**

{"radical": "[O]N=Cc1cncs1", "anion": "[O-]N=Cc1cncs1", "electron_affinity_ev": 2.365}
{"radical": "[O]N=Cc1cnno1", "anion": "[O-]N=Cc1cnno1", "electron_affinity_ev": 2.603}
{"radical": "[O]N=Cc1cnoc1", "anion": "[O-]N=Cc1cnoc1", "electron_affinity_ev": 2.176}
{"radical": "[O]c1nocc1C=NO", "anion": "[O-]c1nocc1C=NO", "electron_affinity_ev": 3.102}
{"radical": "[O]N=Cc1cscn1", "anion": "[O-]N=Cc1cscn1", "electron_affinity_ev": 2.000}
{"radical": "[O]N=Cc1ncc[nH]1", "anion": "[O-]N=Cc1ncc[nH]1", "electron_affinity_ev": 2.411}
{"radical": "ON=CC1=NC=C[N]1", "anion": "ON=Cc1ncc[n-]1", "electron_affinity_ev": 3.224}